Reaction enthalpies from bond strengths, calculated (gas phase, 298.15 K, bond dissociation enthalpies in kcal/mol, machine-learned potential, ±0.6 kcal/mol)

C#Cc1ccc(Cc2ccccc2)o1 + hydrogen fluoride, F → fluorobenzene, Fc1ccccc1 + C#Cc1ccc(C)o1: ΔH 10.4 kcal/mol
  broken: C-C in C#Cc1ccc(Cc2ccccc2)o1 86.6, F-H in hydrogen fluoride, F 136.3
  formed: C-F in fluorobenzene, Fc1ccccc1 126.6, C-H in C#Cc1ccc(C)o1 85.9

C#CCC#CC[N+](=O)[O-] + hydrogen, [H][H] → propargylacetylene, C#CCC#C + nitromethane, C[N+](=O)[O-]: ΔH -9.8 kcal/mol
  broken: C-C in C#CCC#CC[N+](=O)[O-] 120.7, H-H in hydrogen, [H][H] 104.1
  formed: C-H in propargylacetylene, C#CCC#C 133.6, C-H in nitromethane, C[N+](=O)[O-] 101.0

COc1ccc(CC(=O)OCOC(F)(F)F)cc1 + chlorine, ClCl → hydrogen chloride, Cl + COc1ccc(CC(=O)OCOC(F)(F)F)c(Cl)c1: ΔH -29.8 kcal/mol
  broken: H-C in COc1ccc(CC(=O)OCOC(F)(F)F)cc1 113.0, Cl-Cl in chlorine, ClCl 57.8
  formed: H-Cl in hydrogen chloride, Cl 103.0, C-Cl in COc1ccc(CC(=O)OCOC(F)(F)F)c(Cl)c1 97.6

C=C(C)C=CO[Si](C)(C)C + hydrogen bromide, Br → C=C(C)Br + C=CO[Si](C)(C)C: ΔH 10.2 kcal/mol
  broken: C-C in C=C(C)C=CO[Si](C)(C)C 114.4, Br-H in hydrogen bromide, Br 87.2
  formed: C-Br in C=C(C)Br 79.0, C-H in C=CO[Si](C)(C)C 112.4

CC(=O)C1CC(C#N)CCC1=O + methane, C → CC1CC(C#N)CCC1=O + acetaldehyde, CC=O: ΔH 7.9 kcal/mol
  broken: C-C in CC(=O)C1CC(C#N)CCC1=O 75.0, C-H in methane, C 104.7
  formed: C-C in CC1CC(C#N)CCC1=O 82.7, C-H in acetaldehyde, CC=O 89.1